**Computed bond lengths and angles of CC(=O)c1ccccc1O (isolated molecules, atoms numbered as in the SMILES, hydrogens last)**

bond,length (Å)
C1-C2,1.505
C2=O3,1.230
C2-C4,1.471
C4:C5,1.405
C5:C6,1.380
C6:C7,1.398
C7:C8,1.381
C8:C9,1.398
C9-O10,1.338
C9:C4,1.410

angle,value (degrees)
C1-C2-O3,119.4
C1-C2-C4,119.5
O3-C2-C4,121.1
C2-C4-C5,121.3
C2-C4-C9,120.0
C5-C4-C9,118.7
C4-C5-C6,121.4
C5-C6-C7,119.2
C6-C7-C8,120.8
C7-C8-C9,120.2
C8-C9-O10,117.7
C8-C9-C4,119.8
O10-C9-C4,122.5